# Calculated bond dissociation enthalpies (isolated molecules, 298.15 K, some bonds left out, machine-learned potential, ±1.8 kJ/mol)

## ON1CC1

| bond | radicals formed | bond dissociation enthalpy (kJ/mol) |
| --- | --- | --- |
| N-O | hydroxyl radical, [OH] + C1C[N]1 | 250.9 |
| O-H | [O]N1CC1 + hydrogen atom, [H] | 363.0 |
| C-H | ON1[CH]C1 + hydrogen atom, [H] | 439.2 |

## SC1CN1Br

| bond | radicals formed | bond dissociation enthalpy (kJ/mol) |
| --- | --- | --- |
| Br-N | SC1C[N]1 + bromine atom, [Br] | 188.6 |
| S-H | [S]C1CN1Br + hydrogen atom, [H] | 355.4 |

## SN1CC1

| bond | radicals formed | bond dissociation enthalpy (kJ/mol) |
| --- | --- | --- |
| N-S | sulfanyl radical, [SH] + C1C[N]1 | 239.2 |
| S-H | [S]N1CC1 + hydrogen atom, [H] | 320.6 |
| C-H | SN1[CH]C1 + hydrogen atom, [H] | 433.3 |

## c1cc(N2CC2)ccn1

| bond | radicals formed | bond dissociation enthalpy (kJ/mol) |
| --- | --- | --- |
| C-N | [c]1ccncc1 + C1C[N]1 | 399.4 |
| C-H | [CH]1CN1c1ccncc1 + hydrogen atom, [H] | 439.6 |
| C-H | [c]1cc(N2CC2)ccn1 + hydrogen atom, [H] | 448.8 |
| C-H | [c]1cnccc1N1CC1 + hydrogen atom, [H] | 477.8 |

## c1ccc(N2CC2)cc1

| bond | radicals formed | bond dissociation enthalpy (kJ/mol) |
| --- | --- | --- |
| C-N | phenyl radical, [c]1ccccc1 + C1C[N]1 | 395.8 |
| C-H | [CH]1CN1c1ccccc1 + hydrogen atom, [H] | 437.5 |
| C-H | [c]1cccc(N2CC2)c1 + hydrogen atom, [H] | 470.5 |
| C-H | [c]1ccc(N2CC2)cc1 + hydrogen atom, [H] | 474.4 |
| C-H | [c]1ccccc1N1CC1 + hydrogen atom, [H] | 475.3 |

## BrN1C=CCC1

| bond | radicals formed | bond dissociation enthalpy (kJ/mol) |
| --- | --- | --- |
| Br-N | bromine atom, [Br] + C1=C[N]CC1 | 130.8 |
| C-H | BrN1C=[C]CC1 + hydrogen atom, [H] | 485.6 |
| C-H | BrN1[C]=CCC1 + hydrogen atom, [H] | 488.8 |

## C#CCN1C=CCC1

| bond | radicals formed | bond dissociation enthalpy (kJ/mol) |
| --- | --- | --- |
| C-N | C#C[CH2] + C1=C[N]CC1 | 222.5 |
| C-H | C#C[CH]N1C=CCC1 + hydrogen atom, [H] | 332.2 |
| C-H | C#CCN1C=C[CH]C1 + hydrogen atom, [H] | 342.1 |
| C-H | C#CCN1[CH]CC=C1 + hydrogen atom, [H] | 381.3 |
| C-C | [C]#C + [CH2]N1C=CCC1 | 478.8 |
| C-H | C#CCN1[C]=CCC1 + hydrogen atom, [H] | 485.4 |
| C-H | C#CCN1C=[C]CC1 + hydrogen atom, [H] | 488.9 |
| C-H | [C]#CCN1C=CCC1 + hydrogen atom, [H] | 552.5 |

## C1=CN(C2CCC2)CC1

| bond | radicals formed | bond dissociation enthalpy (kJ/mol) |
| --- | --- | --- |
| C-N | C1=C[N]CC1 + [CH]1CCC1 | 286.3 |
| C-H | [CH]1C=CN(C2CCC2)C1 + hydrogen atom, [H] | 342.0 |
| C-H | [CH]1CC=CN1C1CCC1 + hydrogen atom, [H] | 377.7 |
| C-H | C1=CN([C]2CCC2)CC1 + hydrogen atom, [H] | 383.3 |
| C-H | [CH]1CC(N2C=CCC2)C1 + hydrogen atom, [H] | 419.9 |
| C-H | [CH]1CCC1N1C=CCC1 + hydrogen atom, [H] | 425.4 |
| C-H | [C]1=CCCN1C1CCC1 + hydrogen atom, [H] | 483.5 |
| C-H | [C]1=CN(C2CCC2)CC1 + hydrogen atom, [H] | 487.7 |